Calculated conformers (isolated molecules, atoms numbered as in the SMILES, hydrogens last, ±0.1 kcal/mol):

C=C(C)CC(CN)(OC)OC

| conformer | shape | ΔE (kcal/mol) |
| --- | --- | --- |
| 1 | C1-C2-C4-C5 111°; C2-C4-C5-C6 -54°; C4-C5-C6-N7 75°; C5-C6-N7-H21 51°; C4-C5-O8-C9 175° | 0.00 |
| 2 | C1-C2-C4-C5 -9°; C2-C4-C5-C6 -68°; C4-C5-C6-N7 157°; C5-C6-N7-H21 -54°; C4-C5-O8-C9 52° | 2.08 |
| 3 | C1-C2-C4-C5 84°; C2-C4-C5-C6 50°; C4-C5-C6-N7 -77°; C5-C6-N7-H21 58°; C4-C5-O8-C9 55° | 2.16 |
| 4 | C1-C2-C4-C5 -120°; C2-C4-C5-C6 -175°; C4-C5-C6-N7 67°; C5-C6-N7-H21 -76°; C4-C5-O8-C9 -178° | 2.30 |
| 5 | C1-C2-C4-C5 -111°; C2-C4-C5-C6 51°; C4-C5-C6-N7 173°; C5-C6-N7-H21 49°; C4-C5-O8-C9 -81° | 2.93 |

C=C[C@H](N/C=C/N)c1ccc(C(F)(F)F)cc1

| conformer | shape | ΔE (kcal/mol) |
| --- | --- | --- |
| 1 | C1-C2-C3-N4 -120°; C2-C3-N4-C5 165°; C3-N4-C5-C6 11°; C5-C6-N7-H25 -11°; C2-C3-C8-C9 -84° | 0.00 |
| 2 | C1-C2-C3-N4 -120°; C2-C3-N4-C5 171°; C3-N4-C5-C6 -125°; C5-C6-N7-H25 -13°; C2-C3-C8-C9 -92° | 0.70 |
| 3 | C1-C2-C3-N4 13°; C2-C3-N4-C5 166°; C3-N4-C5-C6 10°; C5-C6-N7-H25 -136°; C2-C3-C8-C9 88° | 0.88 |
| 4 | C1-C2-C3-N4 14°; C2-C3-N4-C5 166°; C3-N4-C5-C6 10°; C5-C6-N7-H25 -136°; C2-C3-C8-C9 -90° | 0.92 |
| 5 | C1-C2-C3-N4 -120°; C2-C3-N4-C5 172°; C3-N4-C5-C6 -122°; C5-C6-N7-H25 138°; C2-C3-C8-C9 84° | 0.96 |

CN(C)C[C@H](S)C(=O)NC[N+](=O)[O-]

| conformer | shape | ΔE (kcal/mol) |
| --- | --- | --- |
| 1 | C1-N2-C4-C5 81°; N2-C4-C5-S6 -163°; C4-C5-S6-H23 -120°; C4-C5-C7-O8 122°; C5-C7-N9-C10 166°; hydrogen bond N9-H···N2 1.95 Å | 0.00 |
| 2 | C1-N2-C4-C5 74°; N2-C4-C5-S6 51°; C4-C5-S6-H23 -34°; C4-C5-C7-O8 -49°; C5-C7-N9-C10 168° | 2.09 |
| 3 | C1-N2-C4-C5 -66°; N2-C4-C5-S6 -51°; C4-C5-S6-H23 20°; C4-C5-C7-O8 -85°; C5-C7-N9-C10 174° | 2.89 |
| 4 | C1-N2-C4-C5 -69°; N2-C4-C5-S6 80°; C4-C5-S6-H23 176°; C4-C5-C7-O8 -168°; C5-C7-N9-C10 170°; hydrogen bond N9-H···N2 1.87 Å | 3.29 |
| 5 | C1-N2-C4-C5 139°; N2-C4-C5-S6 63°; C4-C5-S6-H23 -81°; C4-C5-C7-O8 -141°; C5-C7-N9-C10 165°; hydrogen bond N9-H···N2 1.96 Å | 3.52 |

N#C[C@H](O)[C@H](O)C=O

| conformer | shape | ΔE (kcal/mol) |
| --- | --- | --- |
| 1 | C2-C3-O4-H10 -175°; C2-C3-C5-O6 -178°; C3-C5-O6-H12 -130°; C3-C5-C7-O8 125°; hydrogen bond O6-H···O8 2.01 Å | 0.00 |
| 2 | C2-C3-O4-H10 -73°; C2-C3-C5-O6 70°; C3-C5-O6-H12 -118°; C3-C5-C7-O8 122°; hydrogen bond O6-H···O8 2.05 Å | 0.75 |
| 3 | C2-C3-O4-H10 179°; C2-C3-C5-O6 -55°; C3-C5-O6-H12 68°; C3-C5-C7-O8 -26°; hydrogen bond O4-H···O8 2.06 Å | 2.09 |
| 4 | C2-C3-O4-H10 51°; C2-C3-C5-O6 -59°; C3-C5-O6-H12 -120°; C3-C5-C7-O8 120°; hydrogen bond O6-H···O8 2.02 Å | 2.16 |
| 5 | C2-C3-O4-H10 -57°; C2-C3-C5-O6 -174°; C3-C5-O6-H12 -46°; C3-C5-C7-O8 6°; hydrogen bond O4-H···O8 2.12 Å | 2.19 |

N#C[C@H](O)[C@@H](O)C=O

| conformer | shape | ΔE (kcal/mol) |
| --- | --- | --- |
| 1 | C2-C3-O4-H10 -72°; C2-C3-C5-O6 68°; C3-C5-O6-H12 128°; C3-C5-C7-O8 -125°; hydrogen bond O6-H···O8 2.03 Å | 0.00 |
| 2 | C2-C3-O4-H10 -170°; C2-C3-C5-O6 174°; C3-C5-O6-H12 119°; C3-C5-C7-O8 -117°; hydrogen bond O4-H···O6 2.23 Å; hydrogen bond O6-H···O8 2.03 Å | 0.36 |
| 3 | C2-C3-O4-H10 58°; C2-C3-C5-O6 -67°; C3-C5-O6-H12 123°; C3-C5-C7-O8 -125°; hydrogen bond O6-H···O8 2.03 Å | 1.27 |
| 4 | C2-C3-O4-H10 162°; C2-C3-C5-O6 65°; C3-C5-O6-H12 41°; C3-C5-C7-O8 3°; hydrogen bond O4-H···O8 2.28 Å; hydrogen bond O6-H···O4 2.29 Å | 2.44 |
| 5 | C2-C3-O4-H10 60°; C2-C3-C5-O6 68°; C3-C5-O6-H12 43°; C3-C5-C7-O8 43°; hydrogen bond O6-H···O4 2.20 Å | 2.62 |

C=CCC/C(C#N)=N\C

| conformer | shape | ΔE (kcal/mol) |
| --- | --- | --- |
| 1 | C1-C2-C3-C4 110°; C2-C3-C4-C5 -65°; C3-C4-C5-C6 -65° | 0.00 |
| 2 | C1-C2-C3-C4 117°; C2-C3-C4-C5 62°; C3-C4-C5-C6 69° | 0.20 |
| 3 | C1-C2-C3-C4 115°; C2-C3-C4-C5 176°; C3-C4-C5-C6 -76° | 0.46 |
| 4 | C1-C2-C3-C4 -116°; C2-C3-C4-C5 180°; C3-C4-C5-C6 -77° | 0.63 |
| 5 | C1-C2-C3-C4 -5°; C2-C3-C4-C5 -66°; C3-C4-C5-C6 -35° | 0.72 |